Conformers, calculated (gas phase, atoms numbered as in the SMILES, hydrogens last, ±0.1 kcal/mol)

**CN(C)c1ccccc1N(C)C**

conformer: shape, relative energy (kcal/mol)
- 1: C1-N2-C4-C5 117°; C8-C9-N10-C11 -13°, 0.00
- 2: C1-N2-C4-C5 -61°; C8-C9-N10-C11 -116°, 5.35

**CN(C)c1ccccc1S**

- 1: C1-N2-C4-C5 102°; C8-C9-S10-H21 162°, 0.00
- 2: C1-N2-C4-C5 -127°; C8-C9-S10-H21 -147°, 6.63

**CN(C)c1ccccc1[N+](=O)[O-]**

- 1: C1-N2-C4-C5 143°; C8-C9-N10-O11 -40°, 0.00
- 2: C1-N2-C4-C5 -59°; C8-C9-N10-O11 130°, 1.27
- 3: C1-N2-C4-C5 -92°; C8-C9-N10-O11 -49°, 1.39